# Calculated geometry of NC(=O)c1cccc(O)n1, C6H6N2O2 (gas phase, Å, at the energy minimum)

Rotational constants (GHz): 2.630, 1.032, 0.741

16
NC(=O)c1cccc(O)n1 C6H6N2O2
H -2.1273 1.2313 -0.2403
H 1.4269 1.1709 -3.2577
O -0.8205 1.7633 -2.2896
N 0.7886 -0.4132 0.0066
O 1.5821 -1.7749 1.6615
C -1.5604 -0.0336 1.4404
C 0.5982 -0.9908 1.1771
N 1.2025 0.7404 -2.3813
C -0.5604 -0.8395 1.9448
H -2.4724 0.1123 2.0010
H -0.6428 -1.3445 2.8943
C -0.1983 0.3686 -0.4675
C -1.3838 0.5896 0.2047
H 2.2908 -1.7605 1.0098
H 1.8566 0.1492 -1.9040
C 0.0201 1.0316 -1.7998